Calculated forces (±0.009 eV/Å), one bond to hydrogen stretched or pressed. Atoms in the order of the SMILES, hydrogens last

molecule	bond	relaxed length (Å)	length (Å)	force on H, away from its neighbour (eV/Å)	energy above the relaxed shape (eV)
NCCSC[SiH3]	C2–H10	1.097	0.966	6.060	0.349
O=C(O)C1=C[C@H](CO)C1	C9–H17	1.089	1.416	-4.413	0.979
C[S@](=O)[C@H](CO)C(=O)O	C1–H11	1.088	1.415	-4.635	1.021
O=C(/C=C/CO)c1cccs1	C8–H17	1.078	0.949	6.772	0.385
CSCOC(=O)OCCC(C)=O	C8–H19	1.087	1.412	-4.535	1.005
N/N=C/OC(F)(F)F	N1–H9	1.008	1.109	-3.307	0.187